## Computed tautomers (gas phase, 298.15 K, ±4 kJ/mol)

| tautomer A | tautomer B | ΔH (A to B) (kJ/mol) | ΔG (A to B) (kJ/mol) | B at equilibrium (%) |
| --- | --- | --- | --- | --- |
| COC(=O)COc1ccnc(C(=O)O)c1C(=O)OCC(F)(F)F | COC(O)=COc1ccnc(C(=O)O)c1C(=O)OCC(F)(F)F | 98 | 100 | <1 |